Computed isomers of C6H9NO4 (isolated molecules, 298.15 K, machine-learned potential, ±0.9 kJ/mol):

isomer: enthalpy above the lowest of these (kJ/mol)
O=C1[C@@H](CO)CC[C@H]1[N+](=O)[O-]: 0.0
O=C1[C@@H](CO)CC[C@@H]1[N+](=O)[O-]: 0.1